Calculated tautomers (isolated molecules, 298.15 K, ±0.018 to 0.04 eV)

tautomer A	tautomer B	ΔH (A to B) (eV)	ΔG (A to B) (eV)
O=C1CCC(C2CC2)N1	OC1=CCC(C2CC2)N1	1.163	1.167
O=C1CCC(C2CC2)N1	OC1=NC(C2CC2)CC1	0.516	0.529
CN(C)N1CCOC(C(N)=O)C1	CN(C)N1CCOC(C(=N)O)C1	0.552	0.565
CN(C)N1CCOC(C(N)=O)C1	CN(C)N1CCOC(=C(N)O)C1	1.160	1.157
COOCC(=O)NCC(N)=O	COOCC(O)=NCC(N)=O	0.597	0.596
COOCC(=O)NCC(N)=O	COOCC(=O)NC=C(N)O	0.855	0.882
COOCC(=O)NCC(N)=O	COOCC(O)=NC=C(N)O	1.351	1.372
COOCC(=O)NCC(N)=O	COOC=C(O)NCC(N)=O	1.000	0.986
CN(CCCc1cc(CCO)cc(N)c1O)c1cccs1	CN(CCCC1=CC(CCO)=CC(N)C1=O)c1cccs1	1.038	0.973
COC(=O)CNCC(C)(C)C	COC(O)=CNCC(C)(C)C	1.072	1.097
C=Cc1ccc(CCCc2n[nH]cc2C=NO)cn1	C=Cc1ccc(CCCc2n[nH]cc2CN=O)cn1	0.786	0.765
C=Cc1ccc(CCCc2n[nH]cc2C=NO)cn1	C=Cc1ccc(CCCc2[nH]ncc2CN=O)cn1	0.810	0.783
C=Cc1ccc(CCCc2n[nH]cc2C=NO)cn1	C=Cc1ccc(CCCc2[nH]ncc2C=NO)cn1	0.001	-0.014
C=Cc1ccc(CCCc2n[nH]cc2C=NO)cn1	C=Cc1ccc(CCCC2=NN=CC2=CNO)cn1	1.159	1.153